**Geometry, computed (gas phase, Å, at the energy minimum)**

O/N=C(\N(c1nc(F)ns1)[C@H](Cl)/C=N/O)C(F)(F)F, C6H4ClF4N5O2S:

Rotational constants (GHz): 0.338, 0.286, 0.218

23
C6H4ClF4N5O2S
O 1.9028 1.7979 1.4692
N 1.9727 1.9590 0.1134
C 1.1379 1.2232 -0.5121
N 0.2452 0.2897 0.0572
C 0.7697 -0.7983 0.7090
N 0.0607 -1.6053 1.4539
C 0.9046 -2.5760 1.8812
F 0.4027 -3.5084 2.6547
N 2.1586 -2.6096 1.5606
S 2.4235 -1.2942 0.5882
C -1.1391 0.6854 0.2270
Cl -1.4469 1.3273 1.8795
C -2.1293 -0.3932 -0.0682
N -2.8638 -0.1897 -1.0874
O -3.7577 -1.2371 -1.2694
C 1.1471 1.3090 -2.0231
F -0.0795 1.5804 -2.4810
F 1.5106 0.1321 -2.5374
F 1.9723 2.2364 -2.4713
H 2.5837 2.3950 1.7936
H -1.3202 1.5082 -0.4551
H -2.2097 -1.2643 0.5684
H -4.2460 -0.9676 -2.0508

CS[C@H]1CCN=N1, C4H8N2S:

Rotational constants (GHz): 4.649, 1.630, 1.389

15
C4H8N2S
C 1.1924 0.0522 2.3701
S -0.1927 0.7120 1.4243
C -0.2510 -0.5099 0.0964
C -1.3035 -0.1319 -0.9394
C -0.4499 0.5493 -2.0022
N 0.9358 0.0853 -1.7456
N 1.0441 -0.4770 -0.6472
H 0.9708 -0.9570 2.7112
H 1.3184 0.7002 3.2338
H 2.0991 0.0546 1.7740
H -0.3671 -1.5024 0.5265
H -1.7790 -1.0273 -1.3343
H -2.0729 0.5182 -0.5312
H -0.7125 0.2980 -3.0262
H -0.4320 1.6358 -1.9100

NCC(=O)Nc1cccc(S)c1, C8H10N2OS:

Rotational constants (GHz): 1.644, 0.423, 0.338

22
C8H10N2OS
N -1.2385 2.8020 1.8027
C -0.0922 2.1220 2.3992
C 0.3147 0.8552 1.6543
O 1.0863 0.0624 2.1627
N -0.2392 0.7520 0.4191
C -0.0583 -0.2491 -0.5447
C -0.7270 -0.0931 -1.7613
C -0.5863 -1.0514 -2.7523
C 0.2135 -2.1693 -2.5499
C 0.8764 -2.3197 -1.3340
S 1.8789 -3.7544 -1.1211
C 0.7470 -1.3655 -0.3257
H -2.1044 2.4619 2.1968
H -1.2015 3.7946 1.9792
H -0.2282 1.8331 3.4418
H 0.7732 2.7832 2.3614
H -0.8492 1.5250 0.1895
H -1.3486 0.7775 -1.9245
H -1.1023 -0.9256 -3.6934
H 0.3232 -2.9133 -3.3263
H 2.3048 -3.4559 0.1097
H 1.2576 -1.4715 0.6169

CC(=O)c1nnncc1[C@H](C)c1ccnnc1, C11H11N5O:

Rotational constants (GHz): 0.717, 0.387, 0.322

28
C11H11N5O
C -3.2598 -0.1445 1.3139
C -1.8400 -0.5594 1.0766
O -1.5432 -1.6026 0.5328
C -0.7547 0.3725 1.5628
N -1.1830 1.2745 2.4533
N -0.3518 2.1346 3.0092
N 0.9296 2.1225 2.7014
C 1.3845 1.2396 1.8078
C 0.5844 0.3063 1.1652
C 1.1298 -0.6426 0.1188
C 2.6579 -0.6719 0.0677
C 0.5752 -0.2901 -1.2444
C -0.0456 -1.2119 -2.0599
C -0.4713 -0.7758 -3.3128
N -0.3183 0.4677 -3.7596
N 0.2759 1.3666 -2.9746
C 0.7026 0.9992 -1.7707
H -3.4427 -0.0352 2.3807
H -3.4430 0.8323 0.8679
H -3.9169 -0.8924 0.8832
H 2.4458 1.3048 1.6180
H 0.7681 -1.6388 0.3640
H 2.9743 -1.4271 -0.6488
H 3.0793 -0.9259 1.0398
H 3.0743 0.2815 -0.2559
H -0.2131 -2.2295 -1.7378
H -0.9662 -1.4477 -4.0000
H 1.1680 1.7934 -1.1986

C#C[C@H]1N[C@H]2CNCN[C@@]2(OC)CC[C@H]1C, C12H21N3O:

Rotational constants (GHz): 0.888, 0.415, 0.334

37
C12H21N3O
C 2.5704 3.3632 -0.5796
C 2.3251 2.1829 -0.5746
C 1.9760 0.7571 -0.5609
N 1.2696 0.5032 0.6916
C 0.5913 -0.7816 0.8218
C 0.6327 -1.1854 2.3007
N -0.0992 -0.2390 3.1388
C -1.4528 -0.0783 2.6661
N -1.5026 0.2843 1.2410
C -0.8894 -0.7039 0.3816
O -1.3727 -2.0409 0.6110
C -2.7470 -2.2480 0.3775
C -1.1309 -0.3416 -1.0846
C -0.2738 0.7495 -1.7220
C 1.1999 0.3577 -1.8364
C 1.8568 0.9134 -3.0932
H 2.8035 4.3987 -0.5788
H 2.9105 0.1875 -0.5487
H 0.5885 1.2375 0.8428
H 1.1048 -1.5369 0.2245
H 0.1959 -2.1733 2.4349
H 1.6707 -1.2090 2.6262
H 0.3776 0.6545 3.1027
H -1.9431 0.7134 3.2290
H -1.9781 -1.0199 2.8543
H -2.4436 0.5069 0.9441
H -3.0000 -2.1946 -0.6837
H -3.3679 -1.5321 0.9239
H -2.9742 -3.2464 0.7412
H -0.9900 -1.2604 -1.6595
H -2.1851 -0.0675 -1.1875
H -0.3743 1.6968 -1.1858
H -0.6686 0.9233 -2.7253
H 1.2500 -0.7337 -1.8939
H 1.7391 1.9950 -3.1455
H 1.4057 0.4739 -3.9824
H 2.9251 0.6936 -3.1112

CC(C)N1CC[C@H](c2ccccc2)C1, C13H19N:

Rotational constants (GHz): 1.508, 0.367, 0.336

33
C13H19N
C 3.0524 -2.1416 0.1032
C 2.5400 -0.8281 -0.4693
C 2.3622 -0.9583 -1.9752
N 1.2777 -0.4518 0.1597
C 1.3598 -0.2868 1.6078
C 0.0219 0.3490 1.9558
C -0.3167 1.2298 0.7255
C -1.7196 1.0125 0.2223
C -2.6798 2.0163 0.3204
C -3.9789 1.8103 -0.1378
C -4.3315 0.5926 -0.7047
C -3.3788 -0.4181 -0.8084
C -2.0856 -0.2109 -0.3472
C 0.7662 0.8382 -0.2989
H 2.2848 -2.9103 0.0080
H 3.3280 -2.0555 1.1519
H 3.9354 -2.4650 -0.4467
H 3.2908 -0.0412 -0.2710
H 2.0963 -0.0125 -2.4427
H 1.5766 -1.6832 -2.1913
H 3.2889 -1.3056 -2.4302
H 2.1946 0.3824 1.8810
H 1.5116 -1.2414 2.1058
H -0.7348 -0.4259 2.0677
H 0.0563 0.9223 2.8803
H -0.2075 2.2846 0.9774
H -2.4085 2.9691 0.7577
H -4.7109 2.6014 -0.0537
H -5.3381 0.4302 -1.0634
H -3.6458 -1.3681 -1.2506
H -1.3437 -0.9965 -0.4265
H 1.5709 1.5932 -0.2993
H 0.3657 0.7689 -1.3077